## Torsional energies, calculated (isolated molecules, the rest relaxed at each angle, atoms numbered as in the SMILES, hydrogens last, ±0.1 kcal/mol)

### N#CC/C=C/c1ccccc1

| C4-C5-C6-C7 angle (degrees) | relative energy (kcal/mol) |
| --- | --- |
| -150 | 0.2 |
| -120 | 1.8 |
| -90 | 3.4 |
| -60 | 1.9 |
| -30 | 0.2 |
| 0 | 0.0 |
| 30 | 0.2 |
| 60 | 1.9 |
| 90 | 3.4 |
| 120 | 1.8 |
| 150 | 0.2 |
| 180 | 0.0 |

### Fc1ccc(-c2cnco2)cc1

| C4-C5-C6-C7 angle (degrees) | relative energy (kcal/mol) |
| --- | --- |
| -150 | 0.4 |
| -120 | 2.1 |
| -90 | 3.5 |
| -60 | 2.1 |
| -30 | 0.4 |
| 0 | 0.0 |
| 30 | 0.4 |
| 60 | 2.1 |
| 90 | 3.5 |
| 120 | 2.1 |
| 150 | 0.4 |
| 180 | 0.0 |

### CC(=O)On1cccc1

| C1-C2-O4-N5 angle (degrees) | relative energy (kcal/mol) |
| --- | --- |
| -150 | 2.4 |
| -120 | 7.8 |
| -90 | 10.0 |
| -60 | 7.0 |
| -30 | 3.3 |
| 0 | 2.0 |
| 30 | 3.3 |
| 60 | 7.0 |
| 90 | 10.0 |
| 120 | 7.8 |
| 150 | 2.4 |
| 180 | 0.0 |

### CC#C/C=C/C=C/CC

| C4-C5-C6-C7 angle (degrees) | relative energy (kcal/mol) |
| --- | --- |
| -150 | 1.7 |
| -120 | 5.8 |
| -90 | 6.7 |
| -60 | 4.4 |
| -30 | 3.2 |
| 0 | 3.6 |
| 30 | 3.2 |
| 60 | 4.4 |
| 90 | 6.7 |
| 120 | 5.8 |
| 150 | 1.7 |
| 180 | 0.0 |

### C=CN(C)CC

| C1-C2-N3-C4 angle (degrees) | relative energy (kcal/mol) |
| --- | --- |
| -150 | 0.9 |
| -120 | 3.9 |
| -90 | 7.9 |
| -60 | 5.1 |
| -30 | 1.3 |
| 0 | 0.0 |
| 30 | 1.3 |
| 60 | 5.1 |
| 90 | 7.9 |
| 120 | 3.9 |
| 150 | 0.9 |
| 180 | 1.8 |

### CC[C@H]1CC[C@@H](c2ccc(F)cc2)CC1

| C5-C6-C7-C8 angle (degrees) | relative energy (kcal/mol) |
| --- | --- |
| -150 | 0.3 |
| -120 | 0.0 |
| -90 | 0.8 |
| -60 | 1.5 |
| -30 | 2.1 |
| 0 | 1.1 |
| 30 | 0.3 |
| 60 | 0.0 |
| 90 | 0.9 |
| 120 | 1.5 |
| 150 | 2.1 |
| 180 | 1.0 |